**Conformers, calculated (isolated molecules, atoms numbered as in the SMILES, hydrogens last, from a machine-learned potential, ±0.004 eV)**

CC(=O)Nc1cc(C)n(/C=N\O)c1

| conformer | shape | energy above the lowest (eV) |
| --- | --- | --- |
| 1 | C1-C2-N4-C5 178°; C2-N4-C5-C6 -179°; C7-N9-C10-N11 180°; C10-N11-O12-H23 180° | 0.000 |
| 2 | C1-C2-N4-C5 1°; C2-N4-C5-C6 179°; C7-N9-C10-N11 -180°; C10-N11-O12-H23 -180° | 0.105 |
| 3 | C1-C2-N4-C5 0°; C2-N4-C5-C6 0°; C7-N9-C10-N11 180°; C10-N11-O12-H23 -180° | 0.153 |

O=S(=O)(NC(F)F)[C@@H]1CCCC[C@@H]1B(O)O

| conformer | shape | energy above the lowest (eV) |
| --- | --- | --- |
| 1 | O1-S2-N4-C5 16°; S2-N4-C5-F6 120°; O1-S2-C8-C9 -65°; C12-C13-B14-O15 -21°; C13-B14-O15-H29 177°; S2 on C8 equatorial; B14 on C13 axial; hydrogen bond N4-H···O16 2.24 Å; hydrogen bond O16-H···O3 2.04 Å | 0.000 |
| 2 | O1-S2-N4-C5 -160°; S2-N4-C5-F6 142°; O1-S2-C8-C9 168°; C12-C13-B14-O15 155°; C13-B14-O15-H29 7°; S2 on C8 equatorial; B14 on C13 axial; hydrogen bond O15-H···O1 2.13 Å | 0.088 |
| 3 | O1-S2-N4-C5 4°; S2-N4-C5-F6 -113°; O1-S2-C8-C9 -33°; C12-C13-B14-O15 145°; C13-B14-O15-H29 174°; S2 on C8 axial; B14 on C13 equatorial; hydrogen bond N4-H···O16 2.19 Å | 0.228 |
| 4 | O1-S2-N4-C5 -143°; S2-N4-C5-F6 111°; O1-S2-C8-C9 -166°; C12-C13-B14-O15 -62°; C13-B14-O15-H29 -179°; S2 on C8 equatorial; B14 on C13 axial | 0.245 |
| 5 | O1-S2-N4-C5 -175°; S2-N4-C5-F6 -51°; O1-S2-C8-C9 61°; C12-C13-B14-O15 -45°; C13-B14-O15-H29 -178°; S2 on C8 equatorial; B14 on C13 axial; hydrogen bond N4-H···O16 2.16 Å | 0.258 |

CC(=O)N/C=C/c1cccc(C#N)c1

| conformer | shape | energy above the lowest (eV) |
| --- | --- | --- |
| 1 | C1-C2-N4-C5 177°; C2-N4-C5-C6 -178°; C5-C6-C7-C8 7° | 0.000 |
| 2 | C1-C2-N4-C5 179°; C2-N4-C5-C6 179°; C5-C6-C7-C8 171° | 0.016 |
| 3 | C1-C2-N4-C5 -1°; C2-N4-C5-C6 -177°; C5-C6-C7-C8 -164° | 0.075 |
| 4 | C1-C2-N4-C5 -177°; C2-N4-C5-C6 0°; C5-C6-C7-C8 -159° | 0.076 |
| 5 | C1-C2-N4-C5 -1°; C2-N4-C5-C6 -177°; C5-C6-C7-C8 15° | 0.082 |